Conformers (calculated, gas phase, atoms numbered as in the SMILES, hydrogens last, machine-learned potential, ±0.4 kJ/mol)

C=C[C@@H](C#CC)S/C=C/[C@@H]1CO1:

{"conformer": "1", "shape": "C1-C2-C3-C4 120°; C2-C3-S7-C8 -71°; C3-S7-C8-C9 146°; C8-C9-C10-C11 -152°", "energy_above_the_lowest_kj_per_mol": 0.0}
{"conformer": "2", "shape": "C1-C2-C3-C4 -6°; C2-C3-S7-C8 174°; C3-S7-C8-C9 -150°; C8-C9-C10-C11 66°", "energy_above_the_lowest_kj_per_mol": 0.4}
{"conformer": "3", "shape": "C1-C2-C3-C4 126°; C2-C3-S7-C8 63°; C3-S7-C8-C9 -172°; C8-C9-C10-C11 -155°", "energy_above_the_lowest_kj_per_mol": 0.6}
{"conformer": "4", "shape": "C1-C2-C3-C4 129°; C2-C3-S7-C8 65°; C3-S7-C8-C9 153°; C8-C9-C10-C11 73°", "energy_above_the_lowest_kj_per_mol": 0.7}
{"conformer": "5", "shape": "C1-C2-C3-C4 -4°; C2-C3-S7-C8 169°; C3-S7-C8-C9 151°; C8-C9-C10-C11 71°", "energy_above_the_lowest_kj_per_mol": 1.7}

C=C[C@@H](C#CC)S/C=C/[C@H]1CO1:

{"conformer": "1", "shape": "C1-C2-C3-C4 -5°; C2-C3-S7-C8 173°; C3-S7-C8-C9 -145°; C8-C9-C10-C11 151°", "energy_above_the_lowest_kj_per_mol": 0.0}
{"conformer": "2", "shape": "C1-C2-C3-C4 -5°; C2-C3-S7-C8 174°; C3-S7-C8-C9 -145°; C8-C9-C10-C11 151°", "energy_above_the_lowest_kj_per_mol": 0.1}
{"conformer": "3", "shape": "C1-C2-C3-C4 130°; C2-C3-S7-C8 64°; C3-S7-C8-C9 151°; C8-C9-C10-C11 -65°", "energy_above_the_lowest_kj_per_mol": 1.0}
{"conformer": "4", "shape": "C1-C2-C3-C4 130°; C2-C3-S7-C8 -170°; C3-S7-C8-C9 -148°; C8-C9-C10-C11 -72°", "energy_above_the_lowest_kj_per_mol": 4.6}
{"conformer": "5", "shape": "C1-C2-C3-C4 -4°; C2-C3-S7-C8 -64°; C3-S7-C8-C9 156°; C8-C9-C10-C11 41°", "energy_above_the_lowest_kj_per_mol": 4.8}

C=C[C@@H](C#CC)S/C=C\CC:

{"conformer": "1", "shape": "C1-C2-C3-C4 -6°; C2-C3-S7-C8 -67°; C3-S7-C8-C9 -153°; C8-C9-C10-C11 131°", "energy_above_the_lowest_kj_per_mol": 0.0}
{"conformer": "2", "shape": "C1-C2-C3-C4 -4°; C2-C3-S7-C8 -66°; C3-S7-C8-C9 153°; C8-C9-C10-C11 96°", "energy_above_the_lowest_kj_per_mol": 0.4}
{"conformer": "3", "shape": "C1-C2-C3-C4 -5°; C2-C3-S7-C8 -66°; C3-S7-C8-C9 178°; C8-C9-C10-C11 112°", "energy_above_the_lowest_kj_per_mol": 1.0}
{"conformer": "4", "shape": "C1-C2-C3-C4 -5°; C2-C3-S7-C8 -66°; C3-S7-C8-C9 177°; C8-C9-C10-C11 111°", "energy_above_the_lowest_kj_per_mol": 1.1}
{"conformer": "5", "shape": "C1-C2-C3-C4 -7°; C2-C3-S7-C8 -65°; C3-S7-C8-C9 -110°; C8-C9-C10-C11 -112°", "energy_above_the_lowest_kj_per_mol": 3.0}

C=C[C@@H](C#CC)S/C=C\CC#N:

{"conformer": "1", "shape": "C1-C2-C3-C4 -5°; C2-C3-S7-C8 -65°; C3-S7-C8-C9 154°; C8-C9-C10-C11 -143°", "energy_above_the_lowest_kj_per_mol": 0.0}
{"conformer": "2", "shape": "C1-C2-C3-C4 -6°; C2-C3-S7-C8 -66°; C3-S7-C8-C9 159°; C8-C9-C10-C11 108°", "energy_above_the_lowest_kj_per_mol": 1.7}
{"conformer": "3", "shape": "C1-C2-C3-C4 -14°; C2-C3-S7-C8 -72°; C3-S7-C8-C9 104°; C8-C9-C10-C11 -123°", "energy_above_the_lowest_kj_per_mol": 2.4}
{"conformer": "4", "shape": "C1-C2-C3-C4 128°; C2-C3-S7-C8 63°; C3-S7-C8-C9 152°; C8-C9-C10-C11 -146°", "energy_above_the_lowest_kj_per_mol": 2.7}

C=C[C@@H](C#CC)S/C=C/CCO:

{"conformer": "1", "shape": "C1-C2-C3-C4 -5°; C2-C3-S7-C8 174°; C3-S7-C8-C9 123°; C8-C9-C10-C11 103°; C9-C10-C11-O12 -62°", "energy_above_the_lowest_kj_per_mol": 0.0}
{"conformer": "2", "shape": "C1-C2-C3-C4 130°; C2-C3-S7-C8 -174°; C3-S7-C8-C9 131°; C8-C9-C10-C11 101°; C9-C10-C11-O12 -62°", "energy_above_the_lowest_kj_per_mol": 2.4}
{"conformer": "3", "shape": "C1-C2-C3-C4 127°; C2-C3-S7-C8 63°; C3-S7-C8-C9 -171°; C8-C9-C10-C11 103°; C9-C10-C11-O12 -63°", "energy_above_the_lowest_kj_per_mol": 10.6}
{"conformer": "4", "shape": "C1-C2-C3-C4 -4°; C2-C3-S7-C8 -65°; C3-S7-C8-C9 177°; C8-C9-C10-C11 121°; C9-C10-C11-O12 63°", "energy_above_the_lowest_kj_per_mol": 13.9}
{"conformer": "5", "shape": "C1-C2-C3-C4 -4°; C2-C3-S7-C8 -65°; C3-S7-C8-C9 175°; C8-C9-C10-C11 -119°; C9-C10-C11-O12 -63°", "energy_above_the_lowest_kj_per_mol": 13.9}

C=C[C@@H](C#CC)S/C=C\CCO:

{"conformer": "1", "shape": "C1-C2-C3-C4 -6°; C2-C3-S7-C8 -68°; C3-S7-C8-C9 -155°; C8-C9-C10-C11 -99°; C9-C10-C11-O12 63°", "energy_above_the_lowest_kj_per_mol": 0.0}
{"conformer": "2", "shape": "C1-C2-C3-C4 -4°; C2-C3-S7-C8 -65°; C3-S7-C8-C9 172°; C8-C9-C10-C11 101°; C9-C10-C11-O12 -64°", "energy_above_the_lowest_kj_per_mol": 0.6}
{"conformer": "3", "shape": "C1-C2-C3-C4 -4°; C2-C3-S7-C8 170°; C3-S7-C8-C9 155°; C8-C9-C10-C11 99°; C9-C10-C11-O12 -63°", "energy_above_the_lowest_kj_per_mol": 4.8}
{"conformer": "4", "shape": "C1-C2-C3-C4 122°; C2-C3-S7-C8 -71°; C3-S7-C8-C9 151°; C8-C9-C10-C11 97°; C9-C10-C11-O12 -63°", "energy_above_the_lowest_kj_per_mol": 5.3}
{"conformer": "5", "shape": "C1-C2-C3-C4 128°; C2-C3-S7-C8 64°; C3-S7-C8-C9 155°; C8-C9-C10-C11 82°; C9-C10-C11-O12 60°", "energy_above_the_lowest_kj_per_mol": 5.9}